## Computed torsional profiles (gas phase, the rest relaxed at each angle, atoms numbered as in the SMILES, hydrogens last, from a machine-learned potential, ±0.4 kJ/mol)

### O=[N+]([O-])[C@@H]1C=CCCC1

O1-N2-C4-C5 angle (degrees): energy (kJ/mol)
- 0: 1.6
- 30: 0.0
- 60: 0.7
- 90: 0.9
- 120: 0.7
- 150: 2.5
- 180: 1.6
- 210: 0.0
- 240: 0.8
- 270: 0.9
- 300: 0.7
- 330: 2.7

### C=CCC=C

C2-C3-C4-C5 angle (degrees): energy (kJ/mol)
- 0: 1.3
- 30: 2.7
- 60: 8.2
- 90: 3.4
- 120: 0.0
- 150: 4.4
- 180: 9.6
- 210: 4.4
- 240: 0.0
- 270: 3.4
- 300: 8.2
- 330: 2.7

### C[P@@H]OC(F)(F)F

C1-P2-O3-C4 angle (degrees): energy (kJ/mol)
- 0: 10.8
- 30: 2.5
- 60: 1.6
- 90: 2.5
- 120: 7.1
- 150: 7.1
- 180: 2.9
- 210: 0.4
- 240: 0.0
- 270: 2.4
- 300: 8.4
- 330: 13.4

### Nc1ccc([C@@H]2CCN=N2)cc1

C4-C5-C6-C7 angle (degrees): energy (kJ/mol)
- 0: 4.4
- 30: 4.3
- 60: 0.1
- 90: 0.9
- 120: 2.9
- 150: 2.6
- 180: 4.9
- 210: 4.4
- 240: 0.6
- 270: 1.1
- 300: 3.0
- 330: 2.5